Bond dissociation enthalpy by substituent (computed, gas phase, 298.15 K, from a machine-learned potential, ±0.02 eV)

substituent,molecule,product,bond dissociation enthalpy (eV)
amino,NCC(N)=O,[CH2]N + N[C]=O,3.549
dimethylphosphino,CP(C)CC(N)=O,[CH2]P(C)C + N[C]=O,3.615
cyclopropyl,NC(=O)CC1CC1,N[C]=O + [CH2]C1CC1,3.632
H,CC(N)=O,[CH3] + N[C]=O,3.803
trimethylsilyl,C[Si](C)(C)CC(N)=O,[CH2][Si](C)(C)C + N[C]=O,3.804

substituent,molecule,product,bond dissociation enthalpy (eV)
carbamoyl,CC(C)(C)c1cccc(C(=O)OCC(N)=O)c1,CC(C)(C)c1cc[c]c(C(=O)OCC(N)=O)c1 + [H],4.904
tert-butyl,CC(C)(C)COC(=O)c1cccc(C(C)(C)C)c1,CC(C)(C)COC(=O)c1[c]ccc(C(C)(C)C)c1 + [H],4.936
isopropyl,CC(C)COC(=O)c1cccc(C(C)(C)C)c1,CC(C)COC(=O)c1[c]ccc(C(C)(C)C)c1 + [H],4.938
dimethylamino,CN(C)COC(=O)c1cccc(C(C)(C)C)c1,CN(C)COC(=O)c1[c]ccc(C(C)(C)C)c1 + [H],4.941
methyl,CCOC(=O)c1cccc(C(C)(C)C)c1,CCOC(=O)c1[c]ccc(C(C)(C)C)c1 + [H],4.942

substituent,molecule,product,bond dissociation enthalpy (eV)
tert-butyl,CN(C)c1ncccc1C(C)(C)C,CN(C)c1ncc[c]c1C(C)(C)C + [H],4.773
vinyl,C=Cc1cccnc1N(C)C,C=Cc1[c]ccnc1N(C)C + [H],4.850
methylthio,CSc1cccnc1N(C)C,CSc1[c]ccnc1N(C)C + [H],4.868
difluoromethyl,CN(C)c1ncccc1C(F)F,CN(C)c1ncc[c]c1C(F)F + [H],4.911
methylsulfonyl,CN(C)c1ncccc1S(C)(=O)=O,CN(C)c1ncc[c]c1S(C)(=O)=O + [H],4.955